# Reaction enthalpies from bond strengths, computed (gas phase, 298.15 K, bond dissociation enthalpies in kJ/mol, machine-learned potential, ±2 kJ/mol)

CC(C)OC(=O)COC(F)(F)F + ClCl (chlorine) -> Cl (hydrogen chloride) + CC(C)OC(=O)C(Cl)OC(F)(F)F
Broken: H-C in CC(C)OC(=O)COC(F)(F)F 388.1, Cl-Cl in ClCl (chlorine) 242.0
Formed: H-Cl in Cl (hydrogen chloride) 431.1, C-Cl in CC(C)OC(=O)C(Cl)OC(F)(F)F 300.6
ΔH = 630.1 - 731.7 = -101.6 kJ/mol